Effects of one substituent (computed, isolated molecules, 298.15 K, from a machine-learned potential, ±0.5 kcal/mol)

Bond dissociation enthalpy

substituent	molecule	product	bond dissociation enthalpy (kcal/mol)
acetamido	CC(=O)CSCNC(C)=O	CC(=O)[CH]SCNC(C)=O + [H]	82.7
amino	CC(=O)CSCN	CC(=O)[CH]SCN + [H]	85.4
tert-butyl	CC(=O)CSCC(C)(C)C	CC(=O)[CH]SCC(C)(C)C + [H]	85.3
acetyl	CC(=O)CSCC(C)=O	CC(=O)[CH]SCC(C)=O + [H]	84.0
benzyl	CC(=O)CSCCc1ccccc1	CC(=O)[CH]SCCc1ccccc1 + [H]	85.5
nitro	CC(=O)CSC[N+](=O)[O-]	CC(=O)[CH]SC[N+](=O)[O-] + [H]	86.9
methyl	CCSCC(C)=O	CCS[CH]C(C)=O + [H]	84.8
trifluoromethyl	CC(=O)CSCC(F)(F)F	CC(=O)[CH]SCC(F)(F)F + [H]	86.4

Deprotonation enthalpy

substituent	molecule	product	deprotonation enthalpy (kcal/mol)
methylsulfonyl	CC(O)CCS(C)(=O)=O	CC(O)C[CH-]S(C)(=O)=O	360.5
formyl	CC(O)CCC=O	CC(O)C[CH-]C=O	351.2
cyano	CC(O)CCC#N	CC(O)C[CH-]C#N	365.5
nitro	CC(O)CC[N+](=O)[O-]	CC(O)C[CH-][N+](=O)[O-]	345.1
methoxycarbonyl	COC(=O)CCC(C)O	COC(=O)[CH-]CC(C)O	361.3
carbamoyl	CC(O)CCC(N)=O	CC(O)C[CH-]C(N)=O	363.8
carboxy	CC(O)CCC(=O)O	CC(O)C[CH-]C(=O)O	358.0
acetyl	CC(=O)CCC(C)O	CC(=O)[CH-]CC(C)O	353.4

Oxidation of the C(=O)-H group with hydrogen peroxide with OO

substituent	molecule	product	reaction enthalpy (kcal/mol)
2-oxopropyl	CC(=O)CCN(C=O)C[Si](C)(C)C	CC(=O)CCN(C[Si](C)(C)C)C(=O)O + O	-81.0
phenoxy	C[Si](C)(C)CN(C=O)COc1ccccc1	C[Si](C)(C)CN(COc1ccccc1)C(=O)O + O	-81.7
fluoro	C[Si](C)(C)CN(C=O)CF	C[Si](C)(C)CN(CF)C(=O)O + O	-81.7
2-furyl	C[Si](C)(C)CN(C=O)Cc1ccco1	C[Si](C)(C)CN(Cc1ccco1)C(=O)O + O	-81.6
H	CN(C=O)C[Si](C)(C)C	CN(C[Si](C)(C)C)C(=O)O + O	-81.6
cyanomethyl	C[Si](C)(C)CN(C=O)CCC#N	C[Si](C)(C)CN(CCC#N)C(=O)O + O	-82.3
isopropyl	CC(C)CN(C=O)C[Si](C)(C)C	CC(C)CN(C[Si](C)(C)C)C(=O)O + O	-81.8